Calculated reaction thermochemistry (isolated molecules, 298.15 K, machine-learned potential, ±0.04 eV)

reaction: type; heat of reaction (eV); ΔG (eV); log10 K
- Cc1cccc(N(C)c2nc(C(F)(F)F)cs2)c1F + O[N+](=O)[O-] (nitric acid) → Cc1c([N+](=O)[O-])ccc(N(C)c2nc(C(F)(F)F)cs2)c1F + O (water): nitration of the aromatic ring with nitric acid; -1.122; -1.022; 17.3
- Cc1cccc(N(C)c2nc(C(F)(F)F)cs2)c1F + ClCl (chlorine) → Cc1c(Cl)ccc(N(C)c2nc(C(F)(F)F)cs2)c1F + Cl (hydrogen chloride): chlorination of the aromatic ring; -1.236; -1.195; 20.2
- Cc1cccc(N(C)c2nc(C(F)(F)F)cs2)c1F + ClCl (chlorine) → Cc1ccc(Cl)c(N(C)c2nc(C(F)(F)F)cs2)c1F + Cl (hydrogen chloride): chlorination of the aromatic ring; -1.206; -1.184; 20.0
- Cc1cccc(N(C)c2nc(C(F)(F)F)cs2)c1F + ClCl (chlorine) → CN(c1nc(C(F)(F)F)cs1)c1cccc(CCl)c1F + Cl (hydrogen chloride): chlorination of a saturated carbon; -1.114; -1.068; 18.1
- Cc1cccc(N(C)c2nc(C(F)(F)F)cs2)c1F + C (methane) → Cc1csc(N(C)c2cccc(C)c2F)n1 + FC(F)F (fluoroform): exchange of groups with methane; 0.149; 0.060; -1.0
- Cc1cccc(N(C)c2nc(C(F)(F)F)cs2)c1F + ClCl (chlorine) → Cc1cccc(N(CCl)c2nc(C(F)(F)F)cs2)c1F + Cl (hydrogen chloride): chlorination of a saturated carbon; -1.272; -1.219; 20.6
- Cc1cccc(N(C)c2nc(C(F)(F)F)cs2)c1F + O[N+](=O)[O-] (nitric acid) → Cc1cc([N+](=O)[O-])cc(N(C)c2nc(C(F)(F)F)cs2)c1F + O (water): nitration of the aromatic ring with nitric acid; -1.239; -1.164; 19.7
- CP(C)C1CC2c3nc[nH]c3NC2S1 + ClCl (chlorine) → CP(C)C1CC2(Cl)c3nc[nH]c3NC2S1 + Cl (hydrogen chloride): chlorination of a saturated carbon; -1.323; -1.313; 22.2
- CP(C)C1CC2c3nc[nH]c3NC2S1 + ClCl (chlorine) → CP(C)C1CC2c3nc(Cl)[nH]c3NC2S1 + Cl (hydrogen chloride): chlorination of the aromatic ring; -1.178; -1.176; 19.9
- CP(C)C1CC2c3nc[nH]c3NC2S1 + O[N+](=O)[O-] (nitric acid) → CP(C)C1CC2c3nc([N+](=O)[O-])[nH]c3NC2S1 + O (water): nitration of the aromatic ring with nitric acid; -1.244; -1.191; 20.1
- CP(C)C1CC2c3nc[nH]c3NC2S1 + ClCl (chlorine) → CP(C)C1(Cl)CC2c3nc[nH]c3NC2S1 + Cl (hydrogen chloride): chlorination of a saturated carbon; -1.226; -1.193; 20.2
- CP(C)C1CC2c3nc[nH]c3NC2S1 + OO (hydrogen peroxide) → CP(C)C1CC2c3nc[nH]c3NC2S1=O + O (water): oxidation of the sulfur atom with hydrogen peroxide; -2.260; -2.208; 37.3
- COc1cc(C)cc(S(N)(=O)=O)c1 + O[N+](=O)[O-] (nitric acid) → COc1cc(C)c([N+](=O)[O-])c(S(N)(=O)=O)c1 + O (water): nitration of the aromatic ring with nitric acid; -1.080; -0.956; 16.2
- COc1cc(C)cc(S(N)(=O)=O)c1 + ClCl (chlorine) → COc1cc(S(N)(=O)=O)cc(C)c1Cl + Cl (hydrogen chloride): chlorination of the aromatic ring; -1.216; -1.164; 19.7
- COc1cc(C)cc(S(N)(=O)=O)c1 + O[N+](=O)[O-] (nitric acid) → COc1cc(S(N)(=O)=O)cc(C)c1[N+](=O)[O-] + O (water): nitration of the aromatic ring with nitric acid; -1.044; -0.984; 16.6
- COc1cc(C)cc(S(N)(=O)=O)c1 + ClCl (chlorine) → Cc1cc(OCCl)cc(S(N)(=O)=O)c1 + Cl (hydrogen chloride): chlorination of a saturated carbon; -1.292; -1.258; 21.3
- COc1cc(C)cc(S(N)(=O)=O)c1 + ClCl (chlorine) → COc1cc(C)c(Cl)c(S(N)(=O)=O)c1 + Cl (hydrogen chloride): chlorination of the aromatic ring; -1.162; -1.095; 18.5
- COc1cc(C)cc(S(N)(=O)=O)c1 + ClCl (chlorine) → COc1cc(CCl)cc(S(N)(=O)=O)c1 + Cl (hydrogen chloride): chlorination of a saturated carbon; -1.152; -1.105; 18.7
- C=Cc1ccc(N=[N+]=[N-])cc1 + [H][H] (hydrogen) → C=Cc1ccc(N)cc1 + N#N (nitrogen): reduction of the azide with hydrogen; -3.397; -3.481; 58.8
- C=Cc1ccc(N=[N+]=[N-])cc1 + C=CC=C (1,3-butadiene) → [N-]=[N+]=Nc1ccc(C2CC=CCC2)cc1: Diels-Alder reaction with 1,3-butadiene; -1.622; -0.975; 16.5
- C=Cc1ccc(N=[N+]=[N-])cc1 + O[N+](=O)[O-] (nitric acid) → C=Cc1ccc(N=[N+]=[N-])c([N+](=O)[O-])c1 + O (water): nitration of the aromatic ring with nitric acid; -0.961; -0.894; 15.1
- C=Cc1ccc(N=[N+]=[N-])cc1 + Cl (hydrogen chloride) → [N-]=[N+]=Nc1ccc(CCCl)cc1: addition of hydrogen chloride to the C=C bond; -0.548; -0.092; 1.6
- C=Cc1ccc(N=[N+]=[N-])cc1 + O (water) → [N-]=[N+]=Nc1ccc(CCO)cc1: addition of water to the C=C bond; -0.314; 0.175; -3.0
- C=Cc1ccc(N=[N+]=[N-])cc1 + Cl (hydrogen chloride) → CC(Cl)c1ccc(N=[N+]=[N-])cc1: addition of hydrogen chloride to the C=C bond; -0.605; -0.135; 2.3
- C=Cc1ccc(N=[N+]=[N-])cc1 + C#C (acetylene) → C=Cc1ccc(-n2ccnn2)cc1: addition of acetylene to the azide; -2.725; -2.175; 36.8
- C=Cc1ccc(N=[N+]=[N-])cc1 + [H][H] (hydrogen) → CCc1ccc(N=[N+]=[N-])cc1: hydrogenation of the C=C bond; -1.218; -0.849; 14.4